Computed tautomeric equilibria (isolated molecules, 298.15 K, ±1.4 to 3 kJ/mol)

| tautomer A | tautomer B | ΔH (A to B) (kJ/mol) | ΔG (A to B) (kJ/mol) | B at equilibrium (%) |
| --- | --- | --- | --- | --- |
| OC(O)=CCCS | O=C(O)CCCS | -109 | -105 | >99 |
| Fc1ccc(-c2cc(-c3ccco3)[nH]n2)cc1 | Fc1ccc(-c2cc(-c3ccco3)n[nH]2)cc1 | 5 | 5 | 11 |